A relaxed molecule, calculated positions (nm). Atoms in the order of the SMILES, hydrogens last

{"atoms": ["C", "C", "O", "C", "C", "C", "C", "O", "C", "C", "O", "H", "H", "H", "H", "H", "H", "H", "H", "H", "H", "H", "H"],
 "positions": [[-0.0124, -0.304, -0.159], [0.0265, -0.2024, -0.0548], [0.0846, -0.2335, 0.0467], [-0.0113, -0.0588, -0.0852], [0.012, 0.0376, 0.0309], [-0.0836, 0.011, 0.1458], [-0.0582, 0.102, 0.2624], [0.026, 0.1887, 0.2627], [-0.0083, 0.1789, -0.0226], [0.1151, 0.2562, -0.0588], [-0.1201, 0.2232, -0.0378], [0.0331, -0.3998, -0.1363], [0.0173, -0.2705, -0.2583], [-0.121, -0.3147, -0.1597], [-0.1156, -0.055, -0.1175], [0.0476, -0.0291, -0.1727], [0.1146, 0.0266, 0.0659], [-0.1871, 0.0268, 0.114], [-0.0756, -0.0921, 0.1809], [-0.1219, 0.086, 0.351], [0.169, 0.2788, 0.0333], [0.0884, 0.3482, -0.1099], [0.1811, 0.1959, -0.1213]]}

SMILES: CC(=O)C[C@H](CC=O)C(C)=O